Bonds broken and formed, calculated (isolated molecules, 298.15 K, bond dissociation enthalpies in kJ/mol, ±2 kJ/mol)

CC(=O)CNCCl + chloromethane (CCl) → CC(=O)CNC(C)Cl + hydrogen chloride (Cl)
Broken: C-H in CC(=O)CNCCl 404.6, C-Cl in chloromethane (CCl) 349.7
Formed: C-C in CC(=O)CNC(C)Cl 369.9, H-Cl in hydrogen chloride (Cl) 431.1
ΔH = 754.3 - 801.0 = -46.7 kJ/mol

O=CN1C(=O)CC(=O)NC1=O + hydrogen chloride (Cl) → O=CCl + O=C1CC(=O)NC(=O)N1
Broken: C-N in O=CN1C(=O)CC(=O)NC1=O 410.4, Cl-H in hydrogen chloride (Cl) 431.1
Formed: C-Cl in O=CCl 347.1, N-H in O=C1CC(=O)NC(=O)N1 504.4
ΔH = 841.5 - 851.5 = -10.0 kJ/mol